**Calculated conformers (gas phase, atoms numbered as in the SMILES, hydrogens last, ±0.4 kJ/mol)**

CC(=O)[C@]1(NCc2ccccc2)SC[C@@H]([N+](=O)[O-])C[C@@H]1C(C)(C)C:

| conformer | shape | relative energy (kJ/mol) |
| --- | --- | --- |
| 1 | C1-C2-C4-N5 20°; C2-C4-N5-C6 -179°; C4-N5-C6-C7 165°; N5-C6-C7-C8 -127°; C14-C15-N16-O17 -45°; C2 on C4 axial; N5 on C4 equatorial; N16 on C15 axial; C21 on C20 equatorial | 0.0 |
| 2 | C1-C2-C4-N5 20°; C2-C4-N5-C6 -166°; C4-N5-C6-C7 176°; N5-C6-C7-C8 32°; C14-C15-N16-O17 135°; C2 on C4 axial; N5 on C4 equatorial; N16 on C15 axial; C21 on C20 equatorial | 0.2 |
| 3 | C1-C2-C4-N5 -46°; C2-C4-N5-C6 -69°; C4-N5-C6-C7 72°; N5-C6-C7-C8 85°; C14-C15-N16-O17 34°; C2 on C4 equatorial; N5 on C4 axial; N16 on C15 equatorial; C21 on C20 axial | 15.2 |
| 4 | C1-C2-C4-N5 175°; C2-C4-N5-C6 -166°; C4-N5-C6-C7 -179°; N5-C6-C7-C8 28°; C14-C15-N16-O17 139°; C2 on C4 axial; N5 on C4 equatorial; N16 on C15 axial; C21 on C20 equatorial | 18.3 |
| 5 | C1-C2-C4-N5 -48°; C2-C4-N5-C6 -49°; C4-N5-C6-C7 -149°; N5-C6-C7-C8 85°; C14-C15-N16-O17 -84°; C2 on C4 equatorial; N5 on C4 axial; N16 on C15 equatorial; C21 on C20 axial | 19.2 |

O/N=C/[C@H](N[C@H]1NCCCCCO1)c1ccccc1:

| conformer | shape | relative energy (kJ/mol) |
| --- | --- | --- |
| 1 | H20-O1-N2-C3 -179°; N2-C3-C4-N5 -9°; C3-C4-N5-C6 160°; C4-N5-C6-N7 -179°; C3-C4-C14-C15 70° | 0.0 |
| 2 | H20-O1-N2-C3 -179°; N2-C3-C4-N5 -9°; C3-C4-N5-C6 158°; C4-N5-C6-N7 179°; C3-C4-C14-C15 75° | 4.3 |
| 3 | H20-O1-N2-C3 179°; N2-C3-C4-N5 -115°; C3-C4-N5-C6 174°; C4-N5-C6-N7 -170°; C3-C4-C14-C15 78° | 15.1 |
| 4 | H20-O1-N2-C3 180°; N2-C3-C4-N5 -135°; C3-C4-N5-C6 85°; C4-N5-C6-N7 -70°; C3-C4-C14-C15 -106° | 22.9 |
| 5 | H20-O1-N2-C3 -179°; N2-C3-C4-N5 -10°; C3-C4-N5-C6 165°; C4-N5-C6-N7 176°; C3-C4-C14-C15 72° | 24.7 |

O/N=C/[C@H](N[C@@H]1NCCCCCO1)c1ccccc1:

| conformer | shape | relative energy (kJ/mol) |
| --- | --- | --- |
| 1 | H20-O1-N2-C3 179°; N2-C3-C4-N5 -124°; C3-C4-N5-C6 68°; C4-N5-C6-N7 178°; C3-C4-C14-C15 -90° | 0.0 |
| 2 | H20-O1-N2-C3 180°; N2-C3-C4-N5 -115°; C3-C4-N5-C6 -80°; C4-N5-C6-N7 177°; C3-C4-C14-C15 -165° | 3.3 |
| 3 | H20-O1-N2-C3 -179°; N2-C3-C4-N5 -121°; C3-C4-N5-C6 177°; C4-N5-C6-N7 -69°; C3-C4-C14-C15 -109° | 5.8 |
| 4 | H20-O1-N2-C3 179°; N2-C3-C4-N5 -122°; C3-C4-N5-C6 76°; C4-N5-C6-N7 176°; C3-C4-C14-C15 -164° | 7.2 |
| 5 | H20-O1-N2-C3 -179°; N2-C3-C4-N5 -117°; C3-C4-N5-C6 -74°; C4-N5-C6-N7 178°; C3-C4-C14-C15 -10° | 9.4 |

O/N=C\[C@H](N[C@H]1NCCCCCO1)c1ccccc1:

| conformer | shape | relative energy (kJ/mol) |
| --- | --- | --- |
| 1 | H20-O1-N2-C3 175°; N2-C3-C4-N5 -135°; C3-C4-N5-C6 78°; C4-N5-C6-N7 179°; C3-C4-C14-C15 -50° | 0.0 |
| 2 | H20-O1-N2-C3 179°; N2-C3-C4-N5 -134°; C3-C4-N5-C6 69°; C4-N5-C6-N7 178°; C3-C4-C14-C15 -50° | 7.1 |
| 3 | H20-O1-N2-C3 -178°; N2-C3-C4-N5 -71°; C3-C4-N5-C6 145°; C4-N5-C6-N7 60°; C3-C4-C14-C15 -98° | 9.3 |
| 4 | H20-O1-N2-C3 177°; N2-C3-C4-N5 -150°; C3-C4-N5-C6 72°; C4-N5-C6-N7 156°; C3-C4-C14-C15 -97° | 9.6 |

O/N=C\[C@H](N[C@@H]1NCCCCCO1)c1ccccc1:

| conformer | shape | relative energy (kJ/mol) |
| --- | --- | --- |
| 1 | H20-O1-N2-C3 -177°; N2-C3-C4-N5 -71°; C3-C4-N5-C6 147°; C4-N5-C6-N7 176°; C3-C4-C14-C15 -106° | 0.0 |
| 2 | H20-O1-N2-C3 -179°; N2-C3-C4-N5 -76°; C3-C4-N5-C6 161°; C4-N5-C6-N7 -91°; C3-C4-C14-C15 94° | 2.0 |
| 3 | H20-O1-N2-C3 178°; N2-C3-C4-N5 -148°; C3-C4-N5-C6 75°; C4-N5-C6-N7 179°; C3-C4-C14-C15 -94° | 3.0 |
| 4 | H20-O1-N2-C3 177°; N2-C3-C4-N5 -141°; C3-C4-N5-C6 80°; C4-N5-C6-N7 66°; C3-C4-C14-C15 139° | 3.2 |
| 5 | H20-O1-N2-C3 179°; N2-C3-C4-N5 -154°; C3-C4-N5-C6 88°; C4-N5-C6-N7 -67°; C3-C4-C14-C15 -104° | 3.5 |

C=C(/C=C\C(C)(C)C)c1ccc(C#N)cc1:

| conformer | shape | relative energy (kJ/mol) |
| --- | --- | --- |
| 1 | C1-C2-C3-C4 -68°; C3-C4-C5-C6 -135°; C1-C2-C9-C10 154° | 0.0 |
| 2 | C1-C2-C3-C4 -74°; C3-C4-C5-C6 118°; C1-C2-C9-C10 -26° | 0.3 |
| 3 | C1-C2-C3-C4 115°; C3-C4-C5-C6 102°; C1-C2-C9-C10 -30° | 1.2 |
| 4 | C1-C2-C3-C4 -117°; C3-C4-C5-C6 -107°; C1-C2-C9-C10 -151° | 1.2 |
| 5 | C1-C2-C3-C4 -113°; C3-C4-C5-C6 12°; C1-C2-C9-C10 -154° | 1.3 |